**Computed effects of one substituent (gas phase, 298.15 K, ±0.02 eV)**

Bond dissociation enthalpy:

| substituent | molecule | product | bond dissociation enthalpy (eV) |
| --- | --- | --- | --- |
| methylthio | CSc1ccc(NC(C)=O)s1 | CSc1c[c]c(NC(C)=O)s1 + [H] | 5.019 |
| cyclopropyl | CC(=O)Nc1ccc(C2CC2)s1 | CC(=O)Nc1[c]cc(C2CC2)s1 + [H] | 5.023 |
| ethyl | CCc1ccc(NC(C)=O)s1 | CCc1c[c]c(NC(C)=O)s1 + [H] | 5.025 |
| acetoxy | CC(=O)Nc1ccc(OC(C)=O)s1 | CC(=O)Nc1[c]cc(OC(C)=O)s1 + [H] | 5.026 |
| methyl | CC(=O)Nc1ccc(C)s1 | CC(=O)Nc1[c]cc(C)s1 + [H] | 5.026 |
| bromo | CC(=O)Nc1ccc(Br)s1 | CC(=O)Nc1[c]cc(Br)s1 + [H] | 5.028 |
| H | 2-acetamidothiophene, CC(=O)Nc1cccs1 | CC(=O)Nc1[c]ccs1 + [H] | 5.032 |
| hydroxymethyl | CC(=O)Nc1ccc(CO)s1 | CC(=O)Nc1[c]cc(CO)s1 + [H] | 5.035 |

| substituent | molecule | product | bond dissociation enthalpy (eV) |
| --- | --- | --- | --- |
| hydroxy | O=C(NCO)c1cccc(C2CC2)c1 | O=C(NCO)c1[c]ccc(C2CC2)c1 + [H] | 4.789 |
| ethyl | CCCNC(=O)c1cccc(C2CC2)c1 | CCCNC(=O)c1[c]ccc(C2CC2)c1 + [H] | 4.814 |
| dimethylamino | CN(C)CNC(=O)c1cccc(C2CC2)c1 | CN(C)CNC(=O)c1[c]ccc(C2CC2)c1 + [H] | 4.814 |
| methoxy | COCNC(=O)c1cccc(C2CC2)c1 | COCNC(=O)c1[c]ccc(C2CC2)c1 + [H] | 4.815 |
| trifluoromethyl | O=C(NCC(F)(F)F)c1cccc(C2CC2)c1 | O=C(NCC(F)(F)F)c1[c]ccc(C2CC2)c1 + [H] | 4.819 |
| cyano | N#CCNC(=O)c1cccc(C2CC2)c1 | N#CCNC(=O)c1[c]ccc(C2CC2)c1 + [H] | 4.823 |
| carboxy | O=C(O)CNC(=O)c1cccc(C2CC2)c1 | O=C(O)CNC(=O)c1[c]ccc(C2CC2)c1 + [H] | 4.838 |
| methoxycarbonyl | COC(=O)CNC(=O)c1cccc(C2CC2)c1 | COC(=O)CNC(=O)c1[c]ccc(C2CC2)c1 + [H] | 4.839 |

Proton affinity:

| substituent | molecule | product | proton affinity (eV) |
| --- | --- | --- | --- |
| mercapto | OCCOCS | OCC[OH+]CS | 8.541 |
| hydroxy | OCCOCO | OCC[OH+]CO | 8.547 |
| ethynyl | C#CCOCCO | C#CC[OH+]CCO | 8.581 |
| carboxy | O=C(O)COCCO | O=C(O)C[OH+]CCO | 8.629 |
| methyl | CCOCCO | CC[OH+]CCO | 8.751 |
| vinyl | C=CCOCCO | C=CC[OH+]CCO | 8.780 |
| isopropyl | CC(C)COCCO | CC(C)C[OH+]CCO | 8.815 |
| benzyl | OCCOCCc1ccccc1 | OCC[OH+]CCc1ccccc1 | 8.992 |